Calculated geometry and vibrations (isolated molecules, Å, at the energy minimum)

C[C@@H](CCc1ccccc1)OCN(CN(C)C)c1ncsn1, C16H24N4OS

Frequencies (harmonic, cm-1): 14, 23, 38, 44, 59, 62, 64, 81, 85, 125, 152, 184, 198, 217, 237, 243, 248, 263, 283, 304, 336, 348, 393, 396, 405, 411, 429, 457, 480, 498, 499, 520, 582, 626, 628, 653, 710, 722, 740, 761, 768, 800, 847, 856, 860, 868, 878, 883, 908, 920, 930, 973, 988, 1003, 1013, 1017, 1026, 1050, 1052, 1072, 1074, 1080, 1091, 1117, 1125, 1141, 1156, 1167, 1171, 1195, 1200, 1213, 1229, 1240, 1246, 1269, 1278, 1322, 1323, 1336, 1339, 1346, 1355, 1381, 1386, 1402, 1416, 1421, 1428, 1440, 1441, 1475, 1477, 1482, 1488, 1489, 1493, 1496, 1498, 1500, 1506, 1509, 1520, 1530, 1533, 1568, 1630, 1653, 2945, 2951, 2983, 3028, 3032, 3035, 3039, 3041, 3076, 3076, 3081, 3091, 3092, 3113, 3118, 3125, 3128, 3165, 3166, 3169, 3181, 3189, 3202, 3230
Zero-point energy: 245.4 kcal/mol
Entropy at 298.15 K (vibrations below 60 cm^-1 counted as 60): 650.8 J/(mol K)
Rotational constants (GHz): 0.498, 0.160, 0.141

46
C[C@@H](CCc1ccccc1)OCN(CN(C)C)c1ncsn1 C16H24N4OS
C -0.26 2.79 0.96
C 0.41 1.43 1.08
C 1.82 1.55 1.63
C 2.55 0.21 1.71
C 2.71 -0.50 0.39
C 3.26 0.15 -0.72
C 3.40 -0.50 -1.94
C 2.99 -1.83 -2.07
C 2.45 -2.49 -0.97
C 2.31 -1.82 0.24
O -0.36 0.61 1.97
C -0.99 -0.49 1.37
N -2.10 -0.16 0.50
C -1.88 0.18 -0.90
N -0.86 -0.67 -1.47
C -0.37 -0.11 -2.72
C -1.34 -2.02 -1.65
C -3.24 0.35 1.08
N -3.53 0.04 2.39
C -4.67 0.60 2.69
S -5.35 1.46 1.38
N -4.08 1.10 0.39
H -1.29 2.69 0.63
H -0.27 3.28 1.93
H 0.27 3.42 0.25
H 0.45 0.94 0.10
H 2.37 2.25 1.00
H 1.76 1.99 2.62
H 3.54 0.38 2.15
H 2.02 -0.44 2.40
H 3.58 1.18 -0.63
H 3.83 0.02 -2.78
H 3.11 -2.34 -3.01
H 2.14 -3.52 -1.06
H 1.88 -2.34 1.09
H -0.29 -1.06 0.77
H -1.38 -1.09 2.19
H -2.85 0.08 -1.41
H -1.56 1.22 -1.01
H 0.43 -0.75 -3.10
H 0.04 0.88 -2.55
H -1.16 -0.04 -3.48
H -1.69 -2.43 -0.71
H -2.16 -2.08 -2.38
H -0.52 -2.64 -2.01
H -5.13 0.51 3.65

C[C@@H](CCc1ncco1)[C@@H](C(C)(C)CO)[Si](C)(C)C, C15H29NO2Si

Frequencies (harmonic, cm-1): 16, 40, 43, 63, 73, 89, 126, 133, 148, 154, 162, 170, 180, 191, 194, 212, 216, 228, 232, 234, 249, 261, 272, 285, 305, 317, 325, 354, 375, 400, 416, 422, 447, 567, 605, 624, 631, 669, 677, 685, 688, 701, 739, 757, 760, 784, 787, 815, 856, 863, 873, 874, 904, 917, 927, 928, 944, 961, 964, 989, 1003, 1015, 1040, 1070, 1076, 1098, 1112, 1139, 1158, 1164, 1170, 1189, 1205, 1237, 1245, 1260, 1276, 1284, 1289, 1289, 1298, 1302, 1340, 1352, 1353, 1374, 1398, 1409, 1412, 1416, 1421, 1454, 1460, 1462, 1464, 1471, 1476, 1480, 1484, 1488, 1496, 1505, 1508, 1513, 1516, 1522, 1527, 1564, 1620, 2954, 2999, 3025, 3026, 3027, 3029, 3039, 3040, 3043, 3051, 3063, 3074, 3096, 3099, 3104, 3106, 3108, 3110, 3117, 3121, 3123, 3128, 3129, 3131, 3132, 3132, 3272, 3307, 3862
Zero-point energy: 264.0 kcal/mol
Entropy at 298.15 K (vibrations below 60 cm^-1 counted as 60): 664.9 J/(mol K)
Rotational constants (GHz): 0.483, 0.236, 0.191

48
C[C@@H](CCc1ncco1)[C@@H](C(C)(C)CO)[Si](C)(C)C C15H29NO2Si
C -1.51 1.40 -1.51
C -0.89 0.59 -0.37
C -1.76 -0.62 -0.01
C -3.13 -0.25 0.56
C -3.01 0.60 1.77
N -2.66 0.24 2.96
C -2.63 1.43 3.69
C -2.97 2.45 2.87
O -3.23 1.94 1.63
C 0.61 0.27 -0.65
C 1.48 0.48 0.63
C 0.97 -0.31 1.84
C 1.52 1.97 0.98
C 2.91 0.04 0.35
O 3.74 0.38 1.46
Si 0.91 -1.30 -1.71
C -0.30 -1.38 -3.15
C 2.57 -1.21 -2.58
C 0.82 -2.92 -0.78
H -2.52 1.74 -1.26
H -1.56 0.83 -2.43
H -0.91 2.30 -1.71
H -0.91 1.25 0.50
H -1.91 -1.25 -0.89
H -1.24 -1.23 0.73
H -3.73 0.28 -0.18
H -3.66 -1.16 0.83
H -2.37 1.46 4.73
H -3.09 3.51 2.99
H 0.95 1.05 -1.34
H 0.91 -1.38 1.63
H -0.02 0.03 2.15
H 1.65 -0.17 2.68
H 2.13 2.14 1.86
H 1.94 2.55 0.16
H 0.52 2.36 1.19
H 2.95 -1.04 0.19
H 3.28 0.54 -0.55
H 4.62 0.04 1.30
H -1.35 -1.49 -2.88
H -0.21 -0.50 -3.79
H -0.03 -2.25 -3.76
H 2.74 -0.23 -3.02
H 3.42 -1.44 -1.94
H 2.57 -1.93 -3.40
H 0.98 -3.74 -1.47
H -0.15 -3.07 -0.30
H 1.58 -2.99 -0.00